Computed bond lengths and angles (gas phase, atoms numbered as in the SMILES, hydrogens last)

N=C(Cc1ccc(N)cc1)OCc1cccs1:

bond	length (Å)
N1=C2	1.267
C2-C3	1.511
C3-C4	1.500
C4:C5	1.395
C5:C6	1.387
C6:C7	1.397
C7-N8	1.396
C7:C9	1.395
C9:C10	1.389
C2-O11	1.349
O11-C12	1.438
C12-C13	1.491
C13:C14	1.369
C14:C15	1.420
C15:C16	1.367
C16:S17	1.709
C10:C4	1.393
S17:C13	1.720
N1-H18	1.016
C3-H19	1.091
C3-H20	1.091
C5-H21	1.083
C6-H22	1.082
N8-H23	1.006
N8-H24	1.006
C9-H25	1.082
C10-H26	1.083
C12-H27	1.087
C12-H28	1.087
C14-H29	1.079
C15-H30	1.079
C16-H31	1.077

angle	value (degrees)
N1-C2-C3	128.5
N1-C2-O11	122.0
C3-C2-O11	109.5
C2-C3-C4	113.5
C3-C4-C5	120.6
C3-C4-C10	121.5
C5-C4-C10	117.9
C4-C5-C6	121.3
C5-C6-C7	120.4
C6-C7-N8	120.6
C6-C7-C9	118.6
N8-C7-C9	120.7
C7-C9-C10	120.4
C9-C10-C4	121.3

N=C(Cc1ccc([N+](=O)[O-])cc1)OCCO:

bond	length (Å)
N1=C2	1.270
C2-C3	1.512
C3-C4	1.500
C4:C5	1.395
C5:C6	1.389
C6:C7	1.385
C7-N8	1.469
N8=O9	1.222
N8-O10	1.222
C7:C11	1.386
C11:C12	1.388
C2-O13	1.336
O13-C14	1.444
C14-C15	1.520
C15-O16	1.406
C12:C4	1.396
N1-H17	1.014
C3-H18	1.091
C3-H19	1.091
C5-H20	1.082
C6-H21	1.078
C11-H22	1.078
C12-H23	1.082
C14-H24	1.087
C14-H25	1.090
C15-H26	1.097
C15-H27	1.090
O16-H28	0.969

angle	value (degrees)
N1-C2-C3	127.9
N1-C2-O13	122.5
C3-C2-O13	109.6
C2-C3-C4	113.6
C3-C4-C5	120.5
C3-C4-C12	120.3
C5-C4-C12	119.1
C4-C5-C6	120.9
C5-C6-C7	118.3
C6-C7-N8	118.8
C6-C7-C11	122.4
N8-C7-C11	118.8
C7-N8-O9	117.5
C7-N8-O10	117.5